Bond lengths and angles (calculated, isolated molecules, atoms numbered as in the SMILES, hydrogens last):

**CC(C)(C)/C=C/c1ccc(C#N)cc1**

| bond | length (Å) |
| --- | --- |
| C1-C2 | 1.532 |
| C2-C3 | 1.532 |
| C2-C4 | 1.523 |
| C2-C5 | 1.505 |
| C5=C6 | 1.337 |
| C6-C7 | 1.468 |
| C7:C8 | 1.401 |
| C8:C9 | 1.384 |
| C9:C10 | 1.398 |
| C10-C11 | 1.433 |
| C11#N12 | 1.158 |
| C10:C13 | 1.395 |
| C13:C14 | 1.387 |
| C14:C7 | 1.398 |
| C1-H15 | 1.090 |
| C1-H16 | 1.091 |
| C1-H17 | 1.091 |
| C3-H18 | 1.091 |
| C3-H19 | 1.090 |
| C3-H20 | 1.091 |
| C4-H21 | 1.090 |
| C4-H22 | 1.090 |
| C4-H23 | 1.090 |
| C5-H24 | 1.087 |
| C6-H25 | 1.084 |
| C8-H26 | 1.080 |
| C9-H27 | 1.080 |
| C13-H28 | 1.080 |
| C14-H29 | 1.082 |

| angle | value (degrees) |
| --- | --- |
| C1-C2-C3 | 109.0 |
| C1-C2-C4 | 109.4 |
| C1-C2-C5 | 108.3 |
| C3-C2-C4 | 109.4 |
| C3-C2-C5 | 108.0 |
| C4-C2-C5 | 112.7 |
| C2-C5-C6 | 126.8 |
| C5-C6-C7 | 125.4 |
| C6-C7-C8 | 122.8 |
| C6-C7-C14 | 119.0 |
| C8-C7-C14 | 118.3 |
| C7-C8-C9 | 121.0 |
| C8-C9-C10 | 120.0 |
| C9-C10-C11 | 119.9 |

**CC(C)(C)/C=C\c1ccc(C#N)cc1**

| bond | length (Å) |
| --- | --- |
| C1-C2 | 1.528 |
| C2-C3 | 1.532 |
| C2-C4 | 1.533 |
| C2-C5 | 1.514 |
| C5=C6 | 1.338 |
| C6-C7 | 1.481 |
| C7:C8 | 1.397 |
| C8:C9 | 1.387 |
| C9:C10 | 1.396 |
| C10-C11 | 1.434 |
| C11#N12 | 1.158 |
| C10:C13 | 1.395 |
| C13:C14 | 1.387 |
| C14:C7 | 1.397 |
| C1-H15 | 1.091 |
| C1-H16 | 1.087 |
| C1-H17 | 1.090 |
| C3-H18 | 1.091 |
| C3-H19 | 1.090 |
| C3-H20 | 1.090 |
| C4-H21 | 1.089 |
| C4-H22 | 1.091 |
| C4-H23 | 1.091 |
| C5-H24 | 1.087 |
| C6-H25 | 1.085 |
| C8-H26 | 1.081 |
| C9-H27 | 1.080 |
| C13-H28 | 1.080 |
| C14-H29 | 1.081 |

| angle | value (degrees) |
| --- | --- |
| C1-C2-C3 | 108.1 |
| C1-C2-C4 | 109.8 |
| C1-C2-C5 | 114.0 |
| C3-C2-C4 | 108.6 |
| C3-C2-C5 | 107.2 |
| C4-C2-C5 | 109.1 |
| C2-C5-C6 | 131.3 |
| C5-C6-C7 | 128.3 |
| C6-C7-C8 | 120.2 |
| C6-C7-C14 | 121.0 |
| C8-C7-C14 | 118.7 |
| C7-C8-C9 | 120.9 |
| C8-C9-C10 | 119.7 |
| C9-C10-C11 | 120.0 |

**C#CC(=N)C[N+](=O)[O-]**

| bond | length (Å) |
| --- | --- |
| C1#C2 | 1.206 |
| C2-C3 | 1.438 |
| C3=N4 | 1.275 |
| C3-C5 | 1.502 |
| C5-N6 | 1.497 |
| N6=O7 | 1.219 |
| N6-O8 | 1.219 |
| C1-H9 | 1.062 |
| N4-H10 | 1.019 |
| C5-H11 | 1.086 |
| C5-H12 | 1.086 |

| angle | value (degrees) |
| --- | --- |
| C1-C2-C3 | 178.8 |
| C2-C3-N4 | 125.0 |
| C2-C3-C5 | 117.0 |
| N4-C3-C5 | 117.9 |
| C3-C5-N6 | 111.6 |
| C5-N6-O7 | 116.8 |
| C5-N6-O8 | 117.2 |
| O7-N6-O8 | 125.9 |

**C=Cc1ccc2ncccc2c1/C=N/OC**

| bond | length (Å) |
| --- | --- |
| C1=C2 | 1.337 |
| C2-C3 | 1.474 |
| C3:C4 | 1.418 |
| C4:C5 | 1.364 |
| C5:C6 | 1.415 |
| C6:N7 | 1.362 |
| N7:C8 | 1.313 |
| C8:C9 | 1.409 |
| C9:C10 | 1.369 |
| C10:C11 | 1.417 |
| C11:C12 | 1.433 |
| C12-C13 | 1.470 |
| C13=N14 | 1.280 |
| N14-O15 | 1.393 |
| O15-C16 | 1.419 |
| C12:C3 | 1.390 |
| C11:C6 | 1.419 |
| C1-H17 | 1.080 |
| C1-H18 | 1.081 |
| C2-H19 | 1.082 |
| C4-H20 | 1.081 |
| C5-H21 | 1.080 |
| C8-H22 | 1.083 |
| C9-H23 | 1.080 |
| C10-H24 | 1.077 |
| C13-H25 | 1.087 |
| C16-H26 | 1.089 |
| C16-H27 | 1.086 |
| C16-H28 | 1.089 |

| angle | value (degrees) |
| --- | --- |
| C1-C2-C3 | 124.3 |
| C2-C3-C4 | 118.8 |
| C2-C3-C12 | 121.4 |
| C4-C3-C12 | 119.7 |
| C3-C4-C5 | 121.4 |
| C4-C5-C6 | 120.3 |
| C5-C6-N7 | 116.9 |
| C5-C6-C11 | 119.6 |
| N7-C6-C11 | 123.5 |
| C6-N7-C8 | 117.6 |
| N7-C8-C9 | 123.7 |
| C8-C9-C10 | 119.2 |
| C9-C10-C11 | 119.3 |
| C10-C11-C12 | 124.1 |

**C=Cc1ccc2ncccc2c1/C=N\OC**

| bond | length (Å) |
| --- | --- |
| C1=C2 | 1.337 |
| C2-C3 | 1.469 |
| C3:C4 | 1.421 |
| C4:C5 | 1.364 |
| C5:C6 | 1.416 |
| C6:N7 | 1.362 |
| N7:C8 | 1.314 |
| C8:C9 | 1.412 |
| C9:C10 | 1.369 |
| C10:C11 | 1.414 |
| C11:C12 | 1.426 |
| C12-C13 | 1.482 |
| C13=N14 | 1.280 |
| N14-O15 | 1.389 |
| O15-C16 | 1.421 |
| C12:C3 | 1.384 |
| C11:C6 | 1.416 |
| C1-H17 | 1.081 |
| C1-H18 | 1.080 |
| C2-H19 | 1.083 |
| C4-H20 | 1.081 |
| C5-H21 | 1.080 |
| C8-H22 | 1.083 |
| C9-H23 | 1.080 |
| C10-H24 | 1.081 |
| C13-H25 | 1.083 |
| C16-H26 | 1.086 |
| C16-H27 | 1.089 |
| C16-H28 | 1.088 |

| angle | value (degrees) |
| --- | --- |
| C1-C2-C3 | 125.4 |
| C2-C3-C4 | 120.6 |
| C2-C3-C12 | 120.3 |
| C4-C3-C12 | 119.1 |
| C3-C4-C5 | 121.4 |
| C4-C5-C6 | 120.4 |
| C5-C6-N7 | 117.7 |
| C5-C6-C11 | 119.2 |
| N7-C6-C11 | 123.1 |
| C6-N7-C8 | 117.4 |
| N7-C8-C9 | 124.0 |
| C8-C9-C10 | 119.0 |
| C9-C10-C11 | 119.1 |
| C10-C11-C12 | 123.2 |